# Calculated tautomers (isolated molecules, 298.15 K, ±0.02 eV)

tautomer A: tautomer B | ΔH (A to B) (eV) | ΔG (A to B) (eV)
CCc1cc(C#N)cc(C(N)=O)c1: CCc1cc(C#N)cc(C(=N)O)c1 | 0.505 | 0.519
C=CC(OCC=C[SiH3])[N+](=O)[O-]: C=CC(OCC=C[SiH3])=[N+]([O-])O | 0.372 | 0.369
CC(=O)ON1C=CCC1: C=C(O)ON1C=CCC1 | 0.998 | 1.029
CC(=O)CC(C)O[N+](=O)[O-]: C=C(O)CC(C)O[N+](=O)[O-] | 0.501 | 0.529
CC(=O)CC(C)O[N+](=O)[O-]: CC(O)=CC(C)O[N+](=O)[O-] | 0.355 | 0.399